**C12H32Si14: pieces of the silicon carbide lattice with hydrogen on every open bond (±0.005 eV), calculated**

isomer  length × width × height (Å)  relative energy (eV)
A       8.7 × 8.6 × 7.3              0.00
B       11.3 × 7.1 × 5.8             0.05
C       11.7 × 6.9 × 5.5             0.07

Isomer A (Å):
C (-3.24, -1.06, 1.10); Si (-2.16, -4.39, 0.01); Si (-2.18, -2.18, 2.16); Si (-2.18, 0.02, 0.00); C (-1.07, -5.47, -1.06); C (-1.10, -3.27, 1.07); C (-1.06, -1.04, -1.07); C (-1.06, -1.12, 3.23); C (-1.06, 1.08, 1.07); Si (-0.00, -6.57, 0.01); Si (-0.01, -4.41, -2.17); Si (-0.00, -4.35, 2.16); Si (-0.00, -2.18, -0.02); Si (-0.00, -2.18, 4.35); Si (-0.01, 0.05, -2.17); Si (-0.00, -0.01, 2.16); Si (0.00, 2.21, 0.02); C (1.06, -5.44, 1.07); C (1.05, -3.32, -1.08); C (1.06, -3.24, 3.23); C (1.09, -1.09, 1.07); C (1.07, 1.11, -1.06); Si (2.17, -4.38, -0.00); Si (2.18, -2.18, 2.16); Si (2.16, 0.03, 0.01); C (3.23, -3.30, 1.09); H (-3.92, -1.65, 0.49); H (-3.85, -0.43, 1.75); H (-3.07, -3.59, -0.85); H (-3.02, -5.22, 0.89); H (-3.03, -3.05, 3.02); H (-3.03, 0.88, -0.86); H (-1.72, -6.10, -1.68); H (-1.70, -1.65, -1.72); H (-1.70, -0.48, 3.86); H (-1.69, 1.71, 1.72); H (0.84, -7.44, -0.83); H (-0.85, -7.43, 0.86); H (0.85, -5.26, -3.03); H (-0.86, -3.58, -3.06); H (-0.87, -5.19, 3.02); H (0.85, -1.33, 5.22); H (-0.85, -3.03, 5.22); H (0.84, -0.77, -3.07); H (-0.86, 0.90, -3.03); H (0.87, 0.83, 3.02); H (0.85, 3.07, 0.87); H (-0.85, 3.09, -0.82); H (1.69, -6.06, 1.72); H (1.69, -2.71, -1.72); H (1.70, -3.88, 3.86); H (1.71, 1.74, -1.69); H (3.02, -5.24, -0.86); H (3.02, -1.31, 3.01); H (3.02, 0.86, 0.88); H (3.06, -0.78, -0.85); H (3.84, -3.94, 1.74); H (3.92, -2.70, 0.48)


**Ge11Si11H28: pieces of the silicon-germanium lattice with hydrogen on every open bond (from a machine-learned potential, ±0.005 eV)**

isomer: A, B
length × width × height (Å): 11.8 × 8.3 × 7.0, 12.2 × 8.6 × 6.4
relative energy (eV): 0.00, 0.05

Isomer A (Å):
Ge -4.117 -1.379 1.402
Si -2.748 -2.755 2.762
Si -2.749 -0.010 0.035
Ge -1.366 -4.124 1.405
Ge -1.375 -1.369 -1.342
Ge -1.363 -1.406 4.138
Ge -1.360 1.358 1.386
Si 0.008 -5.507 2.759
Si -0.009 -2.753 0.022
Si 0.002 -2.767 5.519
Si -0.001 -0.023 -2.726
Si -0.011 -0.026 2.760
Si 0.005 2.720 0.008
Ge 1.378 -6.864 1.382
Ge 1.371 -4.118 -1.342
Ge 1.362 -4.129 4.136
Ge 1.371 -1.390 1.396
Ge 1.368 1.340 -1.355
Si 2.744 -5.500 0.008
Si 2.736 -2.771 2.760
Si 2.734 -0.036 0.005
Ge 4.103 -4.125 1.376
H -5.021 -2.248 0.528
H -5.007 -0.503 2.285
H -3.591 -3.621 3.625
H -3.593 0.859 -0.823
H -2.240 -5.004 0.501
H -2.263 -2.279 -2.200
H -2.258 -0.509 5.002
H -2.247 2.232 2.280
H -0.855 -6.355 3.619
H 0.855 -1.915 6.379
H -0.845 -3.616 6.388
H 0.844 -0.885 -3.584
H -0.844 0.827 -3.597
H 0.861 0.821 3.614
H 0.855 3.595 0.847
H -0.848 3.575 -0.849
H 0.504 -7.764 0.510
H 2.262 -7.759 2.250
H 0.487 -4.970 -2.252
H 2.238 -3.225 -2.233
H 2.256 -5.028 4.999
H 2.251 2.224 -2.241
H 3.600 -6.357 -0.849
H 3.583 -1.900 3.614
H 3.623 0.794 0.851
H 3.578 -0.908 -0.846
H 5.016 -4.992 2.242
H 4.987 -3.235 0.502